## Conformers of C=C(/C=C\C(N)=O)B(O)O, calculated (gas phase, atoms numbered as in the SMILES, hydrogens last, ±0.1 kcal/mol)

conformer: shape | energy above the lowest (kcal/mol)
1: C1-C2-C3-C4 -156°; C3-C4-C5-N6 -175°; C4-C5-N6-H15 9°; C1-C2-B8-O9 -122°; C2-B8-O9-H17 177° | 0.00
2: C1-C2-C3-C4 -154°; C3-C4-C5-N6 179°; C4-C5-N6-H15 -6°; C1-C2-B8-O9 -123°; C2-B8-O9-H17 -13° | 1.05
3: C1-C2-C3-C4 149°; C3-C4-C5-N6 -42°; C4-C5-N6-H15 -13°; C1-C2-B8-O9 -27°; C2-B8-O9-H17 175° | 1.24